Calculated positions (Å), a relaxed molecule. Atoms in no particular order

27
C11H11FO3S
C 3.577 -1.169 -1.339
C -2.659 -0.075 1.223
H 1.006 -0.883 -3.488
C -1.204 0.064 -0.704
C -1.768 0.686 0.337
C 1.876 0.211 -0.402
H 3.238 -1.980 -3.284
H -3.049 -1.236 3.662
O -3.015 -1.220 1.097
C 1.107 0.039 -1.554
H -1.574 -0.218 3.815
C 2.840 -1.366 -2.491
C 3.122 -0.387 -0.289
H 1.495 0.824 0.403
S -3.330 0.901 2.655
C -0.250 0.705 -1.658
C -2.660 -0.244 3.874
O -2.572 2.170 2.755
O -0.190 2.088 -1.368
C 1.596 -0.749 -2.590
H 0.527 2.466 -1.882
F 4.781 -1.753 -1.233
H -1.585 1.724 0.568
H -2.996 0.105 4.848
H -0.632 0.541 -2.672
H -1.420 -0.985 -0.874
H 3.735 -0.264 0.591

Bonds of each atom but hydrogen, with their lengths:
C1: C12 1.382, C13 1.386, F22 1.342
C2: C5 1.469, O9 1.206, S15 1.858
C4: C5 1.337, C16 1.494, H26 1.084
C5: C2 1.469, C4 1.337, H23 1.079
C6: C10 1.396, C13 1.387, H14 1.081
O9: C2 1.206
C10: C6 1.396, C16 1.515, C20 1.390
C12: C1 1.382, H7 1.079, C20 1.392
C13: C1 1.386, C6 1.387, H27 1.079
S15: C2 1.858, C17 1.802, O18 1.482
C16: C4 1.494, C10 1.515, O19 1.414, H25 1.096
C17: H8 1.086, H11 1.088, S15 1.802, H24 1.088
O18: S15 1.482
O19: C16 1.414, H21 0.960
C20: H3 1.083, C10 1.390, C12 1.392
F22: C1 1.342

Double bonds: C2=O9, C4=C5, S15=O18
Aromatic bonds: C1:C12, C1:C13, C6:C10, C6:C13, C10:C20, C12:C20

SMILES: C[S@@](=O)C(=O)/C=C/[C@@H](O)c1ccc(F)cc1

Atoms in the order of the SMILES: C17, S15, O18, C2, O9, C5, C4, C16, O19, C10, C6, C13, C1, F22, C12, C20